Enthalpies of homolysis, calculated (gas phase, 298.15 K, some bonds left out, from a machine-learned potential, ±0.5 kcal/mol)

CN(CC(N)=O)C(=O)CC(F)(F)F:

bond  radicals formed                                      enthalpy of homolysis (kcal/mol)
C-F   CN(CC(N)=O)C(=O)C[C](F)F + [F] (fluorine atom)       126.7
N-H   CN(CC([NH])=O)C(=O)CC(F)(F)F + [H] (hydrogen atom)   114.2
C-N   CN(C[C]=O)C(=O)CC(F)(F)F + [NH2] (amino radical)     101.4
C-H   CN(CC(N)=O)C(=O)[CH]C(F)(F)F + [H] (hydrogen atom)   100.3
C-H   [CH2]N(CC(N)=O)C(=O)CC(F)(F)F + [H] (hydrogen atom)  94.0
C-C   [CH2]C(=O)N(C)CC(N)=O + F[C](F)F                     93.9
C-H   CN([CH]C(N)=O)C(=O)CC(F)(F)F + [H] (hydrogen atom)   91.7
C-N   [CH3] (methyl radical) + NC(=O)C[N]C(=O)CC(F)(F)F    91.1
C-N   C[N]CC(N)=O + O=[C]CC(F)(F)F                         90.7
C-N   C[N]C(=O)CC(F)(F)F + [CH2]C(N)=O                     88.0
C-C   CN([C]=O)CC(N)=O + [CH2]C(F)(F)F                     86.8
C-C   [CH2]N(C)C(=O)CC(F)(F)F + N[C]=O                     81.7

CN(CC(N)=O)C(=O)CC1CC1:

bond  radicals formed                                   enthalpy of homolysis (kcal/mol)
N-H   CN(CC([NH])=O)C(=O)CC1CC1 + [H] (hydrogen atom)   115.1
C-H   CN(CC(N)=O)C(=O)CC1[CH]C1 + [H] (hydrogen atom)   108.6
C-H   CN(CC(N)=O)C(=O)C[C]1CC1 + [H] (hydrogen atom)    105.6
C-N   CN(C[C]=O)C(=O)CC1CC1 + [NH2] (amino radical)     101.1
C-C   [CH2]C(=O)N(C)CC(N)=O + [CH]1CC1                  94.7
C-H   CN([CH]C(N)=O)C(=O)CC1CC1 + [H] (hydrogen atom)   94.3
C-H   [CH2]N(CC(N)=O)C(=O)CC1CC1 + [H] (hydrogen atom)  93.4
C-H   CN(CC(N)=O)C(=O)[CH]C1CC1 + [H] (hydrogen atom)   90.4
C-N   [CH3] (methyl radical) + NC(=O)C[N]C(=O)CC1CC1    90.1
C-N   C[N]CC(N)=O + O=[C]CC1CC1                         90.0
C-N   C[N]C(=O)CC1CC1 + [CH2]C(N)=O                     88.3
C-C   CN([C]=O)CC(N)=O + [CH2]C1CC1                     84.4
C-C   [CH2]N(C)C(=O)CC1CC1 + N[C]=O                     82.8

CN(CC(N)=O)C(=O)CC=O:

bond  radicals formed                                  enthalpy of homolysis (kcal/mol)
N-H   CN(CC([NH])=O)C(=O)CC=O + [H] (hydrogen atom)    114.2
C-N   CN(C[C]=O)C(=O)CC=O + [NH2] (amino radical)      101.2
C-H   [CH2]N(CC(N)=O)C(=O)CC=O + [H] (hydrogen atom)   93.9
C-H   CN([CH]C(N)=O)C(=O)CC=O + [H] (hydrogen atom)    91.7
C-N   C[N]CC(N)=O + O=[C]CC=O                          91.3
C-H   CN(CC(N)=O)C(=O)[CH]C=O + [H] (hydrogen atom)    91.2
C-N   [CH3] (methyl radical) + NC(=O)C[N]C(=O)CC=O     90.0
C-H   CN(CC(N)=O)C(=O)C[C]=O + [H] (hydrogen atom)     89.7
C-N   C[N]C(=O)CC=O + [CH2]C(N)=O                      89.1
C-C   [CH2]N(C)C(=O)CC=O + N[C]=O                      81.4
C-C   CN([C]=O)CC(N)=O + [CH2]C=O                      79.3
C-C   [CH2]C(=O)N(C)CC(N)=O + [CH]=O (formyl radical)  78.7

CN(CC(N)=O)C(=O)CCN:

bond  radicals formed                                 enthalpy of homolysis (kcal/mol)
N-H   CN(CC([NH])=O)C(=O)CCN + [H] (hydrogen atom)    114.3
N-H   CN(CC(N)=O)C(=O)CC[NH] + [H] (hydrogen atom)    101.1
C-N   CN(C[C]=O)C(=O)CCN + [NH2] (amino radical)      101.0
C-H   CN(CC(N)=O)C(=O)[CH]CN + [H] (hydrogen atom)    95.6
C-H   [CH2]N(CC(N)=O)C(=O)CCN + [H] (hydrogen atom)   93.2
C-H   CN(CC(N)=O)C(=O)C[CH]N + [H] (hydrogen atom)    92.6
C-N   C[N]CC(N)=O + NCC[C]=O                          91.2
C-N   [CH3] (methyl radical) + NCCC(=O)[N]CC(N)=O     90.5
C-C   CN([C]=O)CC(N)=O + [CH2]CN                      89.8
C-N   C[N]C(=O)CCN + [CH2]C(N)=O                      89.1
C-N   [CH2]CC(=O)N(C)CC(N)=O + [NH2] (amino radical)  87.6
C-C   [CH2]N(C)C(=O)CCN + N[C]=O                      81.2
C-C   [CH2]C(=O)N(C)CC(N)=O + [CH2]N                  80.9

CN(CC(N)=O)C(=O)CCl:

bond  radicals formed                                enthalpy of homolysis (kcal/mol)
N-H   CN(CC([NH])=O)C(=O)CCl + [H] (hydrogen atom)   114.1
C-N   CN(C[C]=O)C(=O)CCl + [NH2] (amino radical)     101.2
C-H   [CH2]N(CC(N)=O)C(=O)CCl + [H] (hydrogen atom)  93.8
C-H   CN([CH]C(N)=O)C(=O)CCl + [H] (hydrogen atom)   93.8
C-H   CN(CC(N)=O)C(=O)[CH]Cl + [H] (hydrogen atom)   93.2
C-N   [CH3] (methyl radical) + NC(=O)C[N]C(=O)CCl    91.3
C-N   C[N]CC(N)=O + O=[C]CCl                         89.9
C-N   C[N]C(=O)CCl + [CH2]C(N)=O                     88.3
C-C   CN([C]=O)CC(N)=O + [CH2]Cl                     83.0
C-C   [CH2]N(C)C(=O)CCl + N[C]=O                     81.7
C-Cl  [CH2]C(=O)N(C)CC(N)=O + [Cl] (chlorine atom)   77.8

CN(CC(N)=O)C(=O)CN:

bond  radicals formed                                enthalpy of homolysis (kcal/mol)
N-H   CN(CC([NH])=O)C(=O)CN + [H] (hydrogen atom)    115.1
C-N   CN(C[C]=O)C(=O)CN + [NH2] (amino radical)      100.9
N-H   CN(CC(N)=O)C(=O)C[NH] + [H] (hydrogen atom)    100.1
C-H   [CH2]N(CC(N)=O)C(=O)CN + [H] (hydrogen atom)   93.2
C-H   CN([CH]C(N)=O)C(=O)CN + [H] (hydrogen atom)    91.8
C-N   [CH3] (methyl radical) + NCC(=O)[N]CC(N)=O     90.3
C-N   C[N]CC(N)=O + NC[C]=O                          89.6
C-N   C[N]C(=O)CN + [CH2]C(N)=O                      88.0
C-N   [CH2]C(=O)N(C)CC(N)=O + [NH2] (amino radical)  82.6
C-C   [CH2]N(C)C(=O)CN + N[C]=O                      81.0
C-C   CN([C]=O)CC(N)=O + [CH2]N                      80.7
C-H   CN(CC(N)=O)C(=O)[CH]N + [H] (hydrogen atom)    80.3